## Conformers (calculated, gas phase, atoms numbered as in the SMILES, hydrogens last, ±0.4 kJ/mol)

### COC[C@@H](Cl)CCC(C)=O

conformer	shape	ΔE (kJ/mol)
1	C1-O2-C3-C4 -68°; O2-C3-C4-Cl5 -178°; C3-C4-C6-C7 175°; C4-C6-C7-C8 -68°; C6-C7-C8-C9 176°	0.0
2	C1-O2-C3-C4 177°; O2-C3-C4-Cl5 -69°; C3-C4-C6-C7 176°; C4-C6-C7-C8 -66°; C6-C7-C8-C9 172°	2.8
3	C1-O2-C3-C4 176°; O2-C3-C4-Cl5 -176°; C3-C4-C6-C7 -50°; C4-C6-C7-C8 82°; C6-C7-C8-C9 62°	3.6
4	C1-O2-C3-C4 178°; O2-C3-C4-Cl5 174°; C3-C4-C6-C7 175°; C4-C6-C7-C8 -179°; C6-C7-C8-C9 179°	3.7
5	C1-O2-C3-C4 63°; O2-C3-C4-Cl5 55°; C3-C4-C6-C7 177°; C4-C6-C7-C8 -67°; C6-C7-C8-C9 171°	6.3

### COC[C@@H](Cl)CCC(C)C

conformer	shape	ΔE (kJ/mol)
1	C1-O2-C3-C4 -180°; O2-C3-C4-Cl5 180°; C3-C4-C6-C7 -54°; C4-C6-C7-C8 -172°; C6-C7-C8-C9 175°	0.0
2	C1-O2-C3-C4 -80°; O2-C3-C4-Cl5 178°; C3-C4-C6-C7 174°; C4-C6-C7-C8 179°; C6-C7-C8-C9 -174°	2.8

### COC[C@@H](Cl)CC[C@@H]1CO1

conformer	shape	ΔE (kJ/mol)
1	C1-O2-C3-C4 180°; O2-C3-C4-Cl5 175°; C3-C4-C6-C7 176°; C4-C6-C7-C8 -177°; C6-C7-C8-C9 143°	0.0
2	C1-O2-C3-C4 -76°; O2-C3-C4-Cl5 177°; C3-C4-C6-C7 169°; C4-C6-C7-C8 -73°; C6-C7-C8-C9 143°	0.9
3	C1-O2-C3-C4 -179°; O2-C3-C4-Cl5 -178°; C3-C4-C6-C7 -53°; C4-C6-C7-C8 -177°; C6-C7-C8-C9 143°	2.2
4	C1-O2-C3-C4 -75°; O2-C3-C4-Cl5 180°; C3-C4-C6-C7 176°; C4-C6-C7-C8 -175°; C6-C7-C8-C9 142°	3.6
5	C1-O2-C3-C4 -179°; O2-C3-C4-Cl5 66°; C3-C4-C6-C7 176°; C4-C6-C7-C8 -176°; C6-C7-C8-C9 141°	3.8

### COC[C@@H](Cl)CC[C@H]1CO1

conformer	shape	ΔE (kJ/mol)
1	C1-O2-C3-C4 176°; O2-C3-C4-Cl5 -74°; C3-C4-C6-C7 59°; C4-C6-C7-C8 60°; C6-C7-C8-C9 -150°	0.0
2	C1-O2-C3-C4 177°; O2-C3-C4-Cl5 -178°; C3-C4-C6-C7 -57°; C4-C6-C7-C8 83°; C6-C7-C8-C9 -165°	0.4
3	C1-O2-C3-C4 180°; O2-C3-C4-Cl5 175°; C3-C4-C6-C7 -178°; C4-C6-C7-C8 -59°; C6-C7-C8-C9 -136°	0.5
4	C1-O2-C3-C4 -179°; O2-C3-C4-Cl5 175°; C3-C4-C6-C7 173°; C4-C6-C7-C8 -178°; C6-C7-C8-C9 91°	1.0
5	C1-O2-C3-C4 177°; O2-C3-C4-Cl5 -69°; C3-C4-C6-C7 178°; C4-C6-C7-C8 -53°; C6-C7-C8-C9 -132°	2.6